## Vibrations (computed, gas phase, harmonic)

### O=C(N[C@@H]1CO1)[C@@]12C[C@H](C(F)(F)C(F)(F)F)C[C@H]1CCN2, C12H15F5N2O2

Harmonic vibrations (cm^-1): 20, 34, 46, 61, 76, 78, 102, 120, 158, 161, 178, 210, 232, 267, 291, 312, 322, 325, 364, 403, 415, 432, 465, 482, 530, 544, 569, 584, 612, 630, 653, 679, 703, 719, 773, 783, 805, 810, 836, 861, 874, 895, 924, 929, 971, 989, 997, 1007, 1026, 1062, 1090, 1094, 1101, 1146, 1153, 1159, 1167, 1172, 1175, 1200, 1212, 1219, 1229, 1236, 1243, 1252, 1272, 1286, 1298, 1308, 1310, 1329, 1334, 1353, 1364, 1372, 1409, 1412, 1428, 1449, 1496, 1501, 1505, 1520, 1528, 1566, 1741, 2984, 3058, 3061, 3067, 3092, 3106, 3108, 3117, 3125, 3130, 3156, 3199, 3208, 3532, 3557
Zero-point energy: 732 kJ/mol
Entropy at 298.15 K (vibrations below 60 cm^-1 counted as 60): 590.1 J/(mol K)
Rotational constants (GHz): 0.554, 0.175, 0.154

### O=C(N[C@@H]1CO1)[C@@H]1CCCCSC1, C9H15NO2S

Harmonic vibrations (cm^-1): 21, 45, 66, 77, 141, 162, 206, 226, 248, 276, 295, 347, 368, 415, 450, 470, 510, 565, 669, 677, 734, 761, 812, 823, 827, 859, 879, 891, 931, 952, 982, 1012, 1033, 1068, 1101, 1102, 1142, 1150, 1160, 1168, 1178, 1200, 1230, 1233, 1271, 1280, 1301, 1306, 1334, 1339, 1372, 1384, 1398, 1400, 1428, 1463, 1472, 1483, 1495, 1505, 1526, 1571, 1752, 3020, 3031, 3038, 3039, 3043, 3062, 3067, 3082, 3086, 3101, 3108, 3118, 3202, 3214, 3643
Zero-point energy: 624 kJ/mol
Entropy at 298.15 K (vibrations below 60 cm^-1 counted as 60): 478.9 J/(mol K)
Rotational constants (GHz): 1.792, 0.313, 0.294

### O=C(N[C@@H]1CO1)[C@H]1CCCCSC1, C9H15NO2S

Harmonic vibrations (cm^-1): 38, 49, 67, 72, 144, 149, 206, 226, 256, 284, 299, 342, 392, 413, 467, 501, 591, 602, 624, 669, 719, 758, 797, 804, 822, 864, 880, 895, 924, 948, 992, 1012, 1041, 1063, 1100, 1114, 1121, 1153, 1159, 1173, 1199, 1214, 1220, 1254, 1276, 1297, 1309, 1312, 1324, 1335, 1366, 1380, 1396, 1402, 1419, 1462, 1468, 1484, 1498, 1501, 1531, 1579, 1758, 3023, 3024, 3037, 3042, 3051, 3064, 3070, 3079, 3090, 3102, 3107, 3107, 3200, 3213, 3552
Zero-point energy: 625 kJ/mol
Entropy at 298.15 K (vibrations below 60 cm^-1 counted as 60): 477.4 J/(mol K)
Rotational constants (GHz): 1.169, 0.437, 0.373

### O=C(N[C@@H]1CO[C@@](Cl)([N+](=O)[O-])C1)c1cnnnc1, C8H8ClN5O4

Harmonic vibrations (cm^-1): 20, 33, 36, 41, 54, 90, 127, 175, 187, 222, 254, 313, 344, 348, 359, 372, 400, 413, 447, 462, 484, 501, 671, 702, 721, 748, 759, 772, 783, 803, 876, 880, 934, 939, 950, 959, 982, 995, 999, 1054, 1064, 1089, 1111, 1143, 1170, 1190, 1195, 1222, 1267, 1278, 1322, 1334, 1370, 1373, 1388, 1389, 1407, 1479, 1520, 1556, 1571, 1622, 1638, 1743, 3076, 3098, 3134, 3166, 3169, 3179, 3213, 3608
Zero-point energy: 474 kJ/mol
Entropy at 298.15 K (vibrations below 60 cm^-1 counted as 60): 536.5 J/(mol K)
Rotational constants (GHz): 0.956, 0.186, 0.164

### O=C(N[C@@H]1CO[C@@H]2CCCC[C@@H]12)C1CCCCC1, C15H25NO2

Harmonic vibrations (cm^-1): 13, 27, 44, 52, 90, 114, 164, 181, 194, 212, 232, 261, 291, 308, 337, 361, 373, 404, 436, 442, 451, 485, 498, 514, 559, 602, 690, 752, 762, 802, 807, 818, 851, 861, 870, 888, 907, 910, 917, 944, 946, 957, 983, 1018, 1052, 1054, 1059, 1066, 1071, 1080, 1087, 1093, 1120, 1121, 1137, 1146, 1161, 1175, 1193, 1206, 1213, 1234, 1245, 1266, 1276, 1280, 1290, 1291, 1304, 1314, 1333, 1339, 1348, 1354, 1362, 1367, 1374, 1376, 1381, 1386, 1388, 1391, 1394, 1410, 1429, 1432, 1489, 1491, 1492, 1493, 1494, 1499, 1500, 1509, 1512, 1512, 1534, 1730, 2926, 2987, 3003, 3014, 3015, 3020, 3025, 3025, 3028, 3030, 3038, 3040, 3043, 3070, 3073, 3076, 3076, 3077, 3082, 3082, 3086, 3090, 3098, 3128, 3646
Zero-point energy: 1023 kJ/mol
Entropy at 298.15 K (vibrations below 60 cm^-1 counted as 60): 547.1 J/(mol K)
Rotational constants (GHz): 1.080, 0.165, 0.157

### O=C(N[C@@H]1CO[C@@H]2CCCC[C@H]2C1)[C@H]1CCCCO1, C15H25NO3

Harmonic vibrations (cm^-1): 20, 27, 46, 55, 79, 116, 139, 174, 190, 231, 237, 261, 302, 313, 331, 354, 391, 402, 426, 437, 452, 470, 514, 524, 555, 561, 585, 624, 644, 747, 779, 793, 794, 839, 851, 865, 871, 884, 904, 918, 921, 931, 959, 966, 992, 1001, 1018, 1036, 1056, 1070, 1075, 1081, 1089, 1108, 1124, 1135, 1136, 1151, 1157, 1169, 1202, 1204, 1218, 1233, 1242, 1250, 1273, 1282, 1289, 1302, 1303, 1310, 1321, 1331, 1350, 1353, 1355, 1366, 1368, 1373, 1376, 1384, 1387, 1390, 1398, 1401, 1412, 1413, 1418, 1485, 1491, 1493, 1493, 1497, 1500, 1502, 1508, 1509, 1527, 1549, 1731, 2935, 2999, 3004, 3012, 3014, 3022, 3024, 3027, 3036, 3044, 3047, 3052, 3059, 3069, 3079, 3082, 3084, 3089, 3091, 3093, 3105, 3106, 3116, 3124, 3607
Zero-point energy: 1038 kJ/mol
Entropy at 298.15 K (vibrations below 60 cm^-1 counted as 60): 554.3 J/(mol K)
Rotational constants (GHz): 0.740, 0.187, 0.179